## Electron affinities of radicals, computed (isolated molecules, 298.15 K, from a machine-learned potential, ±3 kJ/mol)

radical: anion | electron affinity (kJ/mol)
[CH2]C(=O)Nc1ccc(F)c(Br)c1: [CH2-]C(=O)Nc1ccc(F)c(Br)c1 | 211
CC(=O)[N]c1ccc(F)c(Br)c1: CC(=O)[N-]c1ccc(F)c(Br)c1 | 289
C=Cc1cccc(C(=O)[N]CNC(C)=O)c1: C=Cc1cccc(C(=O)[N-]CNC(C)=O)c1 | 330
C=Cc1cccc(C(=O)NC[N]C(C)=O)c1: C=Cc1cccc(C(=O)NC[N-]C(C)=O)c1 | 320
[CH2]C(=O)NCNC(=O)c1cccc(C=C)c1: C=Cc1cccc(C(=O)NCNC([CH2-])=O)c1 | 202